## Reaction enthalpies from bond strengths, computed (gas phase, 298.15 K, bond dissociation enthalpies in kcal/mol, ±0.6 kcal/mol)

CC=CC=Cc1ccc(F)cc1 + O (water) → OC=Cc1ccc(F)cc1 + C=CC (propene): ΔH 15.7 kcal/mol
  broken: C-C in CC=CC=Cc1ccc(F)cc1 117.4, O-H in O (water) 118.6
  formed: C-O in OC=Cc1ccc(F)cc1 109.1, C-H in C=CC (propene) 111.2